Reaction thermochemistry, computed (isolated molecules, 298.15 K, machine-learned potential, ±0.6 kcal/mol):

{"reaction": "N#CC1SC1C=NO + chlorine (ClCl) ⇌ N#CC1SC1(Cl)C=NO + hydrogen chloride (Cl)", "heat_of_reaction_kcal_per_mol": -23.7}
{"reaction": "N#CC1SC1C=NO + methane (C) ⇌ hydrogen cyanide (C#N) + CC1SC1C=NO", "heat_of_reaction_kcal_per_mol": 3.5}
{"reaction": "N#CC1SC1C=NO + water (O) ⇌ NC(=O)C1SC1C=NO", "heat_of_reaction_kcal_per_mol": -22.7}
{"reaction": "N#CC1SC1C=NO + chlorine (ClCl) ⇌ N#CC1(Cl)SC1C=NO + hydrogen chloride (Cl)", "heat_of_reaction_kcal_per_mol": -22.2}
{"reaction": "N#CC1SC1C=NO + hydrogen peroxide (OO) ⇌ N#CC1C(C=NO)S1=O + water (O)", "heat_of_reaction_kcal_per_mol": -48.3}
{"reaction": "N#CC1SC1C=NO + hydrogen ([H][H]) ⇌ N#CC1SC1CNO", "heat_of_reaction_kcal_per_mol": -15.8}
{"reaction": "N#CC1SC1C=NO + methane (C) ⇌ C=NO + CC1SC1C#N", "heat_of_reaction_kcal_per_mol": 4.6}
{"reaction": "COC=CCOO ⇌ COC=CC=O + water (O)", "heat_of_reaction_kcal_per_mol": -63.5}
{"reaction": "COC=CCOO + chlorine (ClCl) ⇌ OOCC=COCCl + hydrogen chloride (Cl)", "heat_of_reaction_kcal_per_mol": -28.7}
{"reaction": "COC=CCOO + methane (C) ⇌ CC=COC + methyl hydroperoxide (COO)", "heat_of_reaction_kcal_per_mol": 6.1}
{"reaction": "COC=CCOO + water (O) ⇌ COC(O)CCOO", "heat_of_reaction_kcal_per_mol": -16.7}
{"reaction": "COC=CCOO + hydrogen ([H][H]) ⇌ COC=CCO + water (O)", "heat_of_reaction_kcal_per_mol": -75.2}
{"reaction": "COC=CCOO + dimethyl sulfide (CSC) ⇌ COC=CCO + dimethyl sulfoxide (CS(C)=O)", "heat_of_reaction_kcal_per_mol": -44.7}
{"reaction": "COC=CCOO + bromine (BrBr) ⇌ COC(Br)C(Br)COO", "heat_of_reaction_kcal_per_mol": -26.8}
{"reaction": "COC=CCOO + 1,3-butadiene (C=CC=C) ⇌ COC1CC=CCC1COO", "heat_of_reaction_kcal_per_mol": -37.5}
{"reaction": "O=CCCCCCBr ⇌ C=CCCCC=O + hydrogen bromide (Br)", "heat_of_reaction_kcal_per_mol": 16.7}
{"reaction": "O=CCCCCCBr + chlorine (ClCl) ⇌ O=CC(Cl)CCCCBr + hydrogen chloride (Cl)", "heat_of_reaction_kcal_per_mol": -27.8}
{"reaction": "O=CCCCCCBr + methanol (CO) ⇌ COC(O)CCCCCBr", "heat_of_reaction_kcal_per_mol": -11.1}
{"reaction": "O=CCCCCCBr + methane (C) ⇌ CCCBr + CCCC=O", "heat_of_reaction_kcal_per_mol": 2.7}
{"reaction": "O=CCCCCCBr + water (O) ⇌ OC(O)CCCCCBr", "heat_of_reaction_kcal_per_mol": -6.7}
{"reaction": "O=CCCCCCBr + methane (C) ⇌ propanal (CCC=O) + CCCCBr", "heat_of_reaction_kcal_per_mol": 2.5}
{"reaction": "O=CCCCCCBr + hydrogen ([H][H]) ⇌ OCCCCCCBr", "heat_of_reaction_kcal_per_mol": -16.5}
{"reaction": "O=CCCCCCBr + methylamine (CN) ⇌ CN=CCCCCCBr + water (O)", "heat_of_reaction_kcal_per_mol": -4.6}
{"reaction": "C[Si](C)(C)C1CS1 + chlorine (ClCl) ⇌ C[Si](C)(CCl)C1CS1 + hydrogen chloride (Cl)", "heat_of_reaction_kcal_per_mol": -25.4}
{"reaction": "C[Si](C)(C)C1CS1 + chlorine (ClCl) ⇌ C[Si](C)(C)C1(Cl)CS1 + hydrogen chloride (Cl)", "heat_of_reaction_kcal_per_mol": -29.3}
{"reaction": "C[Si](C)(C)C1CS1 + hydrogen peroxide (OO) ⇌ C[Si](C)(C)C1CS1=O + water (O)", "heat_of_reaction_kcal_per_mol": -52.1}
{"reaction": "C#CC(C)(C)C[N+](=O)[O-] + chlorine (ClCl) ⇌ C#CC(C)(C)C(Cl)[N+](=O)[O-] + hydrogen chloride (Cl)", "heat_of_reaction_kcal_per_mol": -23.8}
{"reaction": "C#CC(C)(C)C[N+](=O)[O-] + hydrogen ([H][H]) ⇌ C=CC(C)(C)C[N+](=O)[O-]", "heat_of_reaction_kcal_per_mol": -41.0}
{"reaction": "C#CC(C)(C)C[N+](=O)[O-] + chlorine (ClCl) ⇌ C#CC(C)(CCl)C[N+](=O)[O-] + hydrogen chloride (Cl)", "heat_of_reaction_kcal_per_mol": -27.1}
{"reaction": "C#CC(C)(C)C[N+](=O)[O-] + 3 hydrogen ([H][H]) ⇌ C#CC(C)(C)CN + 2 water (O)", "heat_of_reaction_kcal_per_mol": -105.2}
{"reaction": "C#CC(C)(C)C[N+](=O)[O-] + methane (C) ⇌ acetylene (C#C) + CC(C)(C)C[N+](=O)[O-]", "heat_of_reaction_kcal_per_mol": 4.5}
{"reaction": "C#CC(C)(C)C[N+](=O)[O-] + methane (C) ⇌ C#CC(C)C[N+](=O)[O-] + ethane (CC)", "heat_of_reaction_kcal_per_mol": 4.1}
{"reaction": "NC1CCNCS1 + hydrogen peroxide (OO) ⇌ NC1CCNCS1=O + water (O)", "heat_of_reaction_kcal_per_mol": -53.4}
{"reaction": "NC1CCNCS1 + chlorine (ClCl) ⇌ NC1CC(Cl)NCS1 + hydrogen chloride (Cl)", "heat_of_reaction_kcal_per_mol": -33.2}
{"reaction": "NC1CCNCS1 + chlorine (ClCl) ⇌ NC1SCNCC1Cl + hydrogen chloride (Cl)", "heat_of_reaction_kcal_per_mol": -31.0}
{"reaction": "CC(C)c1ccon1 + nitric acid (O[N+](=O)[O-]) ⇌ CC(C)c1cc([N+](=O)[O-])on1 + water (O)", "heat_of_reaction_kcal_per_mol": -21.6}
{"reaction": "CC(C)c1ccon1 + methane (C) ⇌ ethane (CC) + CCc1ccon1", "heat_of_reaction_kcal_per_mol": 4.2}
{"reaction": "CC(C)c1ccon1 + chlorine (ClCl) ⇌ CC(CCl)c1ccon1 + hydrogen chloride (Cl)", "heat_of_reaction_kcal_per_mol": -28.0}
{"reaction": "CC(C)c1ccon1 + chlorine (ClCl) ⇌ CC(C)c1nocc1Cl + hydrogen chloride (Cl)", "heat_of_reaction_kcal_per_mol": -24.7}
{"reaction": "CC(C)c1ccon1 + nitric acid (O[N+](=O)[O-]) ⇌ CC(C)c1nocc1[N+](=O)[O-] + water (O)", "heat_of_reaction_kcal_per_mol": -24.7}
{"reaction": "CC(C)c1ccon1 + chlorine (ClCl) ⇌ CC(C)(Cl)c1ccon1 + hydrogen chloride (Cl)", "heat_of_reaction_kcal_per_mol": -30.8}
{"reaction": "CC(C)c1ccon1 + chlorine (ClCl) ⇌ CC(C)c1cc(Cl)on1 + hydrogen chloride (Cl)", "heat_of_reaction_kcal_per_mol": -26.3}
{"reaction": "C=CNC(=O)NC#CC + water (O) ⇌ C=CNC(=O)O + CC#CN", "heat_of_reaction_kcal_per_mol": 2.7}
{"reaction": "C=CNC(=O)NC#CC + water (O) ⇌ CC#CNC(=O)NC(C)O", "heat_of_reaction_kcal_per_mol": -15.1}
{"reaction": "C=CNC(=O)NC#CC + hydrogen ([H][H]) ⇌ C=CNC(=O)NC=CC", "heat_of_reaction_kcal_per_mol": -43.8}
{"reaction": "C=CNC(=O)NC#CC + chlorine (ClCl) ⇌ C=CNC(=O)NC#CCCl + hydrogen chloride (Cl)", "heat_of_reaction_kcal_per_mol": -24.5}
{"reaction": "C=CNC(=O)NC#CC + methane (C) ⇌ C#CNC(=O)NC=C + ethane (CC)", "heat_of_reaction_kcal_per_mol": 6.7}
{"reaction": "C=CNC(=O)NC#CC + water (O) ⇌ CC#CNC(=O)NCCO", "heat_of_reaction_kcal_per_mol": -6.9}
{"reaction": "C=CNC(=O)NC#CC + hydrogen bromide (Br) ⇌ CC#CNC(=O)NCCBr", "heat_of_reaction_kcal_per_mol": -14.3}
{"reaction": "C=CNC(=O)NC#CC + hydrogen chloride (Cl) ⇌ CC#CNC(=O)NC(C)Cl", "heat_of_reaction_kcal_per_mol": -15.0}